**Computed isomers (isolated molecules, 298.15 K)**

**C7H9NO2 (±0.8 kJ/mol)**

isomer                      ΔH relative to the lowest isomer listed (kJ/mol)
N#C[C@@H]1CCC[C@@H](C=O)O1  0.0
N#C[C@@H]1CCC[C@H](C=O)O1   4.5

**C10H13NO3Si (±3 kJ/mol)**

isomer                                     ΔH relative to the lowest isomer listed (kJ/mol)
Nc1ccc(CC(=O)OC(=O)C[SiH3])cc1             0.0
COc1ccc(CC(=O)O/N=C\[SiH3])cc1             269.4
O=[N+]([O-])c1ccc(CO[SiH2]C2CC2)cc1        299.6
O=[N+]([O-])c1ccc([SiH2]OCC2CC2)cc1        303.9
C=CC[SiH2]OCc1ccc([N+](=O)[O-])cc1         273.1
O=CC[C@@H]([SiH3])Cc1ccc([N+](=O)[O-])cc1  352.6

**C11H19BrN6O2SSi (±1.3 kJ/mol)**

isomer                                                 ΔH relative to the lowest isomer listed (kJ/mol)
C[Si](C)([C@@H]1c2nnoc2SC[C@H]1N)[C@H](Br)N(C#N)NCCO   6.8
C[Si](C)([C@@H]1c2nnoc2SC[C@H]1N)[C@@H](Br)N(C#N)NCCO  0.0
C[Si](C)([C@@H]1c2nnoc2SC[C@@H]1N)[C@H](Br)N(C#N)NCCO  15.0

**C10H12OS (±0.9 kJ/mol)**

isomer                 ΔH relative to the lowest isomer listed (kJ/mol)
CS/C=C(/c1ccco1)C1CC1  0.0
CS/C=C(\c1ccco1)C1CC1  3.9

**C6H8N2O3 (±0.9 kJ/mol)**

isomer                ΔH relative to the lowest isomer listed (kJ/mol)
CO/C(CC#N)=N/CC(=O)O  0.0
CO/C(CC#N)=N\CC(=O)O  14.7

**C10H12O2 (±2 kJ/mol)**

isomer                      ΔH relative to the lowest isomer listed (kJ/mol)
Cc1ccc(CCC(=O)O)cc1         0.0
CO[C@@H](C=O)Cc1ccccc1      161.6
C[C@@H](Cc1ccccc1)C(=O)O    4.8
Cc1ccc([C@@H](C)C(=O)O)cc1  0.2

**C3H5BF3NO2 (±1.9 kJ/mol)**

isomer                       ΔH relative to the lowest isomer listed (kJ/mol)
OB(O)[C@@H]1C[N@]1C(F)(F)F   76.4
OB(O)[C@@H]1N[C@H]1C(F)(F)F  76.6
N=C(CB(O)O)C(F)(F)F          0.0
OB(O)/C=N/CC(F)(F)F          38.1

**C4H4ClF3O2 (±0.8 kJ/mol)**

isomer                ΔH relative to the lowest isomer listed (kJ/mol)
O/C(=C\Cl)COC(F)(F)F  0.0
O/C(=C/Cl)COC(F)(F)F  15.2